Calculated conformers (isolated molecules, atoms numbered as in the SMILES, hydrogens last, from a machine-learned potential, ±0.4 kJ/mol):

**COC(=O)[C@@H]1C[C@H](C(C)(C)C)CCC1=O**

conformer	shape	energy above the lowest (kJ/mol)
1	C1-O2-C3-O4 5°; O2-C3-C5-C6 -156°; C6-C7-C8-C9 62°	0.0
2	C1-O2-C3-O4 -4°; O2-C3-C5-C6 43°; C6-C7-C8-C9 176°	3.4
3	C1-O2-C3-O4 -1°; O2-C3-C5-C6 155°; C6-C7-C8-C9 -72°	11.8
4	C1-O2-C3-O4 2°; O2-C3-C5-C6 -134°; C6-C7-C8-C9 -173°	12.6

**COC(=O)[C@@H]1C[C@H](C(N)=O)CCC1=O**

conformer	shape	energy above the lowest (kJ/mol)
1	C1-O2-C3-O4 5°; O2-C3-C5-C6 143°; C6-C7-C8-N9 79°; C7-C8-N9-H22 -165°	0.0
2	C1-O2-C3-O4 -8°; O2-C3-C5-C6 -74°; C6-C7-C8-N9 -152°; C7-C8-N9-H22 18°	2.9
3	C1-O2-C3-O4 5°; O2-C3-C5-C6 -156°; C6-C7-C8-N9 102°; C7-C8-N9-H22 -1°	3.5
4	C1-O2-C3-O4 -4°; O2-C3-C5-C6 42°; C6-C7-C8-N9 116°; C7-C8-N9-H22 -4°	5.4

**COC(=O)[C@@H]1C[C@@H](C)CCC1=O**

conformer	shape	energy above the lowest (kJ/mol)
1	C1-O2-C3-O4 0°; O2-C3-C5-C6 -78°	0.0
2	C1-O2-C3-O4 4°; O2-C3-C5-C6 -155°	3.8
3	C1-O2-C3-O4 -4°; O2-C3-C5-C6 45°	7.2
4	C1-O2-C3-O4 5°; O2-C3-C5-C6 -149°	14.2
5	C1-O2-C3-O4 -4°; O2-C3-C5-C6 55°	16.6

**COC(=O)[C@@H]1C[C@H](C)CCC1=O**

conformer	shape	energy above the lowest (kJ/mol)
1	C1-O2-C3-O4 4°; O2-C3-C5-C6 -155°	0.0
2	C1-O2-C3-O4 -4°; O2-C3-C5-C6 43°	3.2
3	C1-O2-C3-O4 5°; O2-C3-C5-C6 -148°	16.6
4	C1-O2-C3-O4 -1°; O2-C3-C5-C6 -75°	19.7

**COC(=O)[C@@H]1C[C@@H](C2CC2)CCC1=O**

conformer	shape	energy above the lowest (kJ/mol)
1	C1-O2-C3-O4 0°; O2-C3-C5-C6 -77°; C6-C7-C8-C9 -84°	0.0
2	C1-O2-C3-O4 -4°; O2-C3-C5-C6 44°; C6-C7-C8-C9 -153°	5.9
3	C1-O2-C3-O4 -1°; O2-C3-C5-C6 160°; C6-C7-C8-C9 154°	6.8
4	C1-O2-C3-O4 0°; O2-C3-C5-C6 -68°; C6-C7-C8-C9 41°	7.8
5	C1-O2-C3-O4 4°; O2-C3-C5-C6 -147°; C6-C7-C8-C9 -84°	14.7

**COC(=O)[C@@H]1C[C@H](N)CCC1=O**

conformer	shape	energy above the lowest (kJ/mol)
1	C1-O2-C3-O4 3°; O2-C3-C5-C6 138°; C6-C7-N8-H20 55°	0.0
2	C1-O2-C3-O4 5°; O2-C3-C5-C6 -157°; C6-C7-N8-H20 57°	4.5
3	C1-O2-C3-O4 5°; O2-C3-C5-C6 -156°; C6-C7-N8-H20 178°	4.7
4	C1-O2-C3-O4 -5°; O2-C3-C5-C6 43°; C6-C7-N8-H20 62°	7.4
5	C1-O2-C3-O4 -3°; O2-C3-C5-C6 -74°; C6-C7-N8-H20 166°; hydrogen bond N8-H···O4 2.29 Å	8.0